**Proton affinities, calculated (gas phase, 298.15 K, ±2 kJ/mol)**

N#CCC=CC(=O)COc1ccccc1

ion formed: atom, proton affinity (kJ/mol)
- N#CCC=CC(=[OH+])COc1ccccc1: O, 850
- N#CCC=CC(=O)C[OH+]c1ccccc1: O, 828
- [NH+]#CCC=CC(=O)COc1ccccc1: N, 815

Nc1cccc(CCl)c1

- [NH3+]c1cccc(CCl)c1: N, 874

O=C(C1CCCCC1)n1cncn1

- O=C(C1CCCCC1)n1c[nH+]cn1: N, 897
- O=C(C1CCCCC1)n1cnc[nH+]1: N, 863
- [OH+]=C(C1CCCCC1)n1cncn1: O, 827

Cc1ccc(C(O)Cl)cc1

- Cc1ccc(C([OH2+])Cl)cc1: O, 775